A distorted molecule, calculated forces (hartree/bohr, ±0.00018) and positions (bohr). Atoms in the order of the SMILES, hydrogens last

## CO/C(CN)=N/Cc1ccccc1

Energy above the relaxed shape: 0.0713 hartree

atom  Fx (hartree/bohr)  Fy (hartree/bohr)  Fz (hartree/bohr)  x (bohr)  y (bohr)  z (bohr)
C1    0.0145             0.0931             -0.0392            -1.305    -6.518    2.655
O2    0.0130             -0.0586            0.0785             -2.087    -5.168    0.002
C3    -0.0075            0.0400             -0.0405            -0.357    -3.563    -0.663
C4    -0.0276            0.0105             -0.0526            -1.259    -2.351    -2.992
N5    -0.0333            -0.0401            0.0229             -3.292    -0.401    -2.675
N6    0.0255             0.0006             0.0376             1.585     -2.914    0.495
C7    -0.0061            -0.0249            0.0474             3.207     -0.777    -0.325
C8    -0.0039            -0.0345            0.0472             2.079     1.773     0.194
C9    -0.0152            0.0766             -0.0380            2.054     3.460     -1.668
C10   -0.0180            -0.0324            0.0595             1.000     5.923     -1.362
C11   0.0125             0.0198             -0.0497            -0.209    6.499     0.978
C12   -0.0277            0.0012             0.1120             -0.182    4.687     2.792
C13   0.0204             -0.0275            -0.0271            0.998     2.394     2.595
H14   -0.0621            -0.0512            0.0128             -2.671    -7.798    2.686
H15   0.0246             -0.0026            -0.0039            0.457     -7.402    2.422
H16   -0.0006            -0.0200            -0.0150            -1.317    -4.989    4.118
H17   0.0056             0.0161             0.0191             -1.977    -3.825    -4.376
H18   0.0046             -0.0009            0.0025             0.223     -1.369    -4.017
H19   0.0384             0.0172             -0.0272            -4.853    -1.232    -1.611
H20   0.0054             0.0097             0.0059             -2.632    0.934     -1.505
H21   0.0136             -0.0020            -0.0306            3.612     -0.913    -2.252
H22   -0.0045            0.0093             -0.0144            4.906     -1.109    0.864
H23   0.0075             -0.0140            -0.0061            2.783     3.188     -3.533
H24   0.0044             0.0203             -0.0294            0.882     7.251     -2.793
H25   0.0044             -0.0131            -0.0015            -1.082    8.362     1.283
H26   0.0212             -0.0086            -0.0620            -1.059    5.132     4.920
H27   -0.0092            0.0160             -0.0082            1.224     0.957     4.100